Conformers (computed, gas phase, atoms numbered as in the SMILES, hydrogens last, machine-learned potential, ±0.1 kcal/mol)

Cc1ccc([C@@](O)(C#N)CCl)cc1

conformer,shape,energy above the lowest (kcal/mol)
1,C4-C5-C6-O7 27°; C5-C6-O7-H19 -170°; C5-C6-C10-Cl11 176°,0.00
2,C4-C5-C6-O7 -141°; C5-C6-O7-H19 52°; C5-C6-C10-Cl11 -62°,1.46
3,C4-C5-C6-O7 -147°; C5-C6-O7-H19 62°; C5-C6-C10-Cl11 -177°,2.02
4,C4-C5-C6-O7 27°; C5-C6-O7-H19 52°; C5-C6-C10-Cl11 59°,2.18
5,C4-C5-C6-O7 -143°; C5-C6-O7-H19 173°; C5-C6-C10-Cl11 -63°,2.88

Cc1ccc([C@@](O)(C#N)Cc2cccs2)cc1

conformer,shape,energy above the lowest (kcal/mol)
1,C4-C5-C6-O7 43°; C5-C6-O7-H23 54°; C5-C6-C10-C11 -57°; C6-C10-C11-C12 -83°,0.00
2,C4-C5-C6-O7 42°; C5-C6-O7-H23 55°; C5-C6-C10-C11 -56°; C6-C10-C11-C12 -81°,0.00
3,C4-C5-C6-O7 -160°; C5-C6-O7-H23 -170°; C5-C6-C10-C11 177°; C6-C10-C11-C12 84°,0.35
4,C4-C5-C6-O7 -161°; C5-C6-O7-H23 -168°; C5-C6-C10-C11 173°; C6-C10-C11-C12 -89°,0.51
5,C4-C5-C6-O7 33°; C5-C6-O7-H23 50°; C5-C6-C10-C11 54°; C6-C10-C11-C12 -102°,0.69